Calculated positions (nm), a molecule relaxed and distorted. Atoms in the order of the SMILES, hydrogens last

# CS(=O)(=O)C/N=C/CO

Relaxed:
atom x y z
C1 -0.0507 -0.0430 -0.2338
S2 -0.1073 -0.1351 -0.0946
O3 -0.2104 -0.0595 -0.0298
O4 -0.1308 -0.2707 -0.1344
C5 0.0343 -0.1372 0.0155
N6 0.0753 -0.0031 0.0480
C7 0.0217 0.0507 0.1498
C8 0.0555 0.1921 0.1841
O9 0.1470 0.2486 0.0945
H10 0.0290 -0.0981 -0.2829
H11 -0.0171 0.0544 -0.1995
H12 -0.1366 -0.0331 -0.2998
H13 -0.0017 -0.1957 0.1007
H14 0.1138 -0.1913 -0.0352
H15 -0.0496 -0.0016 0.2140
H16 0.0953 0.1944 0.2862
H17 -0.0375 0.2498 0.1849
H18 0.1700 0.1783 0.0324

351.3 kJ/mol higher:
atom x y z
C1 -0.0579 -0.0460 -0.2440
S2 -0.1026 -0.1387 -0.0995
O3 -0.2137 -0.0578 -0.0099
O4 -0.1256 -0.2697 -0.1329
C5 0.0351 -0.1307 0.0172
N6 0.0844 -0.0104 0.0521
C7 0.0225 0.0470 0.1532
C8 0.0662 0.1785 0.1826
O9 0.1402 0.2491 0.1011
H10 0.0320 -0.0890 -0.2678
H11 -0.0040 0.0533 -0.2099
H12 -0.1351 -0.0311 -0.3119
H13 0.0171 -0.2063 0.0835
H14 0.1162 -0.2053 -0.0362
H15 -0.0406 -0.0114 0.2049
H16 0.0928 0.1887 0.2871
H17 -0.0396 0.2511 0.1890
H18 0.1745 0.1804 0.0365